# Geometry (computed, isolated molecules, Å, at the energy minimum)

13
C4H5ClO2S
H -1.538 -0.959 0.575
H -0.662 -1.117 -0.939
H -0.702 1.455 0.743
C 0.568 -0.935 0.793
O 1.007 0.779 -1.778
H -1.774 1.176 -0.617
S 0.880 -2.687 0.860
O 1.267 -0.118 1.331
C 0.246 1.426 -1.141
H 1.969 -2.551 1.625
C -0.803 0.912 -0.195
C -0.682 -0.585 0.012
Cl 0.223 3.202 -1.267
SMILES: O=C(S)CCC(=O)Cl

27
C13H13N
H -1.434 -0.272 0.051
C 0.503 1.394 -2.707
C 0.427 0.413 -1.784
C -0.118 -1.969 0.131
C -0.960 -1.002 0.692
C 0.377 -0.988 -2.143
H 0.549 -1.215 -3.189
C 0.408 -2.941 0.990
H -1.743 -1.415 4.546
H -1.891 -0.227 2.458
C 0.587 2.775 -2.381
C -1.233 -0.984 2.051
C -0.676 -1.941 2.902
H 0.561 5.985 -2.680
H 0.437 0.680 -0.735
H 1.046 -3.715 0.583
H 1.738 5.619 -1.419
H 0.282 -3.023 -1.718
H 0.493 1.135 -3.759
C 0.747 5.374 -1.799
H 0.017 5.642 -1.038
C 0.146 -2.926 2.350
C 0.189 -2.026 -1.301
C 0.657 3.955 -2.125
H -0.797 -2.766 4.752
N -0.894 -1.884 4.279
H 0.583 -3.679 2.994
SMILES: CC#C/C=C/C=C\c1ccc(N)cc1

27
C10H15NO
O 0.570 -1.826 -1.069
C 1.150 2.156 0.896
H 2.769 -0.652 2.098
H -0.662 0.816 2.480
C -0.626 -0.172 -0.224
H -2.092 -1.422 -4.213
C -1.596 -1.728 -2.066
C 0.676 -0.205 0.356
C 2.683 0.366 1.723
H 3.307 0.447 0.834
H 1.543 2.839 1.650
H 0.436 -0.438 3.067
H 0.120 2.444 0.683
H 0.749 1.262 3.443
H -3.131 -0.217 -1.549
C -0.623 -1.206 -1.102
H -1.433 0.504 -0.008
H -3.788 -1.703 -2.369
C -1.931 -0.897 -3.285
C -2.937 -1.065 -2.188
H -1.434 0.056 -3.368
H 3.064 1.052 2.481
N 1.390 -1.185 -0.136
H -1.552 -2.798 -2.209
C 1.232 0.716 1.409
H 1.734 2.277 -0.015
C 0.383 0.578 2.677
SMILES: CC(C)(C)c1cc(C2CC2)on1

45
C13H24BN3O3S
H 0.598 2.608 -0.119
H -0.916 2.832 2.117
H -1.690 0.126 2.840
C -2.723 3.212 -0.026
H 1.706 -1.868 1.355
C -0.771 -0.027 0.283
H -3.200 2.610 2.831
H -2.874 1.190 -0.758
H 0.865 0.479 -0.836
C -2.644 1.687 0.189
H -0.927 4.370 0.405
C -1.152 1.424 0.496
C -1.296 3.694 -0.365
O -1.459 -0.952 0.698
H 0.172 1.455 2.214
C -0.854 1.748 1.982
H 2.759 -0.949 -0.804
C -3.137 1.531 2.666
H 5.874 -3.897 -1.710
H -3.088 3.705 0.875
H -3.676 0.087 1.181
C 2.149 -3.506 -2.789
O 4.933 -3.889 -1.886
N -1.757 1.134 2.936
H -4.601 1.585 1.078
H -1.255 4.238 -1.307
H 0.241 -2.840 1.065
H -3.783 1.061 3.407
N 2.112 -1.494 -1.367
C 1.152 -2.454 0.621
H 5.765 -1.784 -0.648
C -0.436 2.424 -0.420
O 4.818 -1.737 -0.782
C 0.870 -1.603 -0.618
H -3.432 3.447 -0.819
H 1.060 -3.526 -2.787
H 0.123 -2.114 -1.228
S 2.149 -3.821 -0.019
B 4.249 -2.816 -1.400
H -0.427 2.038 -1.443
N 0.431 -0.259 -0.311
C 2.678 -2.819 -1.542
H 2.490 -2.971 -3.676
H 2.510 -4.531 -2.838
C -3.605 1.171 1.259
SMILES: C[C@@]1(B(O)O)N[C@H](NC(=O)[C@@]23CCC[C@@H]2CCNC3)CS1